## Calculated reaction enthalpies from bond strengths (isolated molecules, 298.15 K, bond dissociation enthalpies in kJ/mol, ±2 kJ/mol)

O=C(CC(F)(F)F)NCCc1ccccc1 + hydrogen peroxide, OO → OCC(F)(F)F + O=C(O)NCCc1ccccc1: ΔH -274 kJ/mol
  broken: C-C in O=C(CC(F)(F)F)NCCc1ccccc1 372, O-O in hydrogen peroxide, OO 210
  formed: C-O in OCC(F)(F)F 398, C-O in O=C(O)NCCc1ccccc1 458

O=C(CC(F)(F)F)NCF + hydrogen chloride, Cl → FC(F)(F)CCl + O=CNCF: ΔH 59 kJ/mol
  broken: C-C in O=C(CC(F)(F)F)NCF 369, Cl-H in hydrogen chloride, Cl 431
  formed: C-Cl in FC(F)(F)CCl 346, C-H in O=CNCF 395